**Effects of one substituent, computed (isolated molecules, 298.15 K, machine-learned potential, ±2 kJ/mol)**

Bond dissociation enthalpy

substituent,molecule,product,bond dissociation enthalpy (kJ/mol)
nitro,CS(=O)(=O)C(O)C(=O)OC[N+](=O)[O-],CS(=O)(=O)[C](O)C(=O)OC[N+](=O)[O-] + [H],363
cyano,CS(=O)(=O)C(O)C(=O)OCC#N,CS(=O)(=O)[C](O)C(=O)OCC#N + [H],365
formyl,CS(=O)(=O)C(O)C(=O)OCC=O,CS(=O)(=O)[C](O)C(=O)OCC=O + [H],367
methoxycarbonyl,COC(=O)COC(=O)C(O)S(C)(=O)=O,COC(=O)COC(=O)[C](O)S(C)(=O)=O + [H],367
chloro,CS(=O)(=O)C(O)C(=O)OCCl,CS(=O)(=O)[C](O)C(=O)OCCl + [H],369
mercapto,CS(=O)(=O)C(O)C(=O)OCS,CS(=O)(=O)[C](O)C(=O)OCS + [H],370
methylsulfonyl,CS(=O)(=O)COC(=O)C(O)S(C)(=O)=O,CS(=O)(=O)COC(=O)[C](O)S(C)(=O)=O + [H],373
methoxy,COCOC(=O)C(O)S(C)(=O)=O,COCOC(=O)[C](O)S(C)(=O)=O + [H],374
fluoro,CS(=O)(=O)C(O)C(=O)OCF,CS(=O)(=O)[C](O)C(=O)OCF + [H],374
amino,CS(=O)(=O)C(O)C(=O)OCN,CS(=O)(=O)[C](O)C(=O)OCN + [H],374
H,COC(=O)C(O)S(C)(=O)=O,COC(=O)[C](O)S(C)(=O)=O + [H],374
bromo,CS(=O)(=O)C(O)C(=O)OCBr,CS(=O)(=O)[C](O)C(=O)OCBr + [H],375
acetyl,CC(=O)COC(=O)C(O)S(C)(=O)=O,CC(=O)COC(=O)[C](O)S(C)(=O)=O + [H],376
tert-butyl,CC(C)(C)COC(=O)C(O)S(C)(=O)=O,CC(C)(C)COC(=O)[C](O)S(C)(=O)=O + [H],377
vinyl,C=CCOC(=O)C(O)S(C)(=O)=O,C=CCOC(=O)[C](O)S(C)(=O)=O + [H],378
phenyl,CS(=O)(=O)C(O)C(=O)OCc1ccccc1,CS(=O)(=O)[C](O)C(=O)OCc1ccccc1 + [H],378
benzyl,CS(=O)(=O)C(O)C(=O)OCCc1ccccc1,CS(=O)(=O)[C](O)C(=O)OCCc1ccccc1 + [H],378
acetoxy,CC(=O)OCOC(=O)C(O)S(C)(=O)=O,CC(=O)OCOC(=O)[C](O)S(C)(=O)=O + [H],378
trifluoromethyl,CS(=O)(=O)C(O)C(=O)OCC(F)(F)F,CS(=O)(=O)[C](O)C(=O)OCC(F)(F)F + [H],379
hydroxy,CS(=O)(=O)C(O)C(=O)OCO,CS(=O)(=O)[C](O)C(=O)OCO + [H],379
ethynyl,C#CCOC(=O)C(O)S(C)(=O)=O,C#CCOC(=O)[C](O)S(C)(=O)=O + [H],379
isopropyl,CC(C)COC(=O)C(O)S(C)(=O)=O,CC(C)COC(=O)[C](O)S(C)(=O)=O + [H],379
carboxy,CS(=O)(=O)C(O)C(=O)OCC(=O)O,CS(=O)(=O)[C](O)C(=O)OCC(=O)O + [H],379
methyl,CCOC(=O)C(O)S(C)(=O)=O,CCOC(=O)[C](O)S(C)(=O)=O + [H],379
carbamoyl,CS(=O)(=O)C(O)C(=O)OCC(N)=O,CS(=O)(=O)[C](O)C(=O)OCC(N)=O + [H],379
ethyl,CCCOC(=O)C(O)S(C)(=O)=O,CCCOC(=O)[C](O)S(C)(=O)=O + [H],380
aminomethyl,CS(=O)(=O)C(O)C(=O)OCCN,CS(=O)(=O)[C](O)C(=O)OCCN + [H],381
cyclopropyl,CS(=O)(=O)C(O)C(=O)OCC1CC1,CS(=O)(=O)[C](O)C(=O)OCC1CC1 + [H],381
acetamido,CC(=O)NCOC(=O)C(O)S(C)(=O)=O,CC(=O)NCOC(=O)[C](O)S(C)(=O)=O + [H],382
hydroxymethyl,CS(=O)(=O)C(O)C(=O)OCCO,CS(=O)(=O)[C](O)C(=O)OCCO + [H],382
dimethylamino,CN(C)COC(=O)C(O)S(C)(=O)=O,CN(C)COC(=O)[C](O)S(C)(=O)=O + [H],383
methylthio,CSCOC(=O)C(O)S(C)(=O)=O,CSCOC(=O)[C](O)S(C)(=O)=O + [H],384

substituent	molecule	product	bond dissociation enthalpy (kJ/mol)
H	trimethyl phosphite, COP(OC)OC	[CH2]OP(OC)OC + [H]	408
trimethylsilyl	COP(OC)OC[Si](C)(C)C	[CH2]OP(OC)OC[Si](C)(C)C + [H]	409
isopropenyl	C=C(C)COP(OC)OC	[CH2]OP(OC)OCC(=C)C + [H]	409
cyclobutyl	COP(OC)OCC1CCC1	[CH2]OP(OC)OCC1CCC1 + [H]	409
isopropyl	COP(OC)OCC(C)C	[CH2]OP(OC)OCC(C)C + [H]	409
methyl	CCOP(OC)OC	[CH2]OP(OC)OCC + [H]	409
ethyl	CCCOP(OC)OC	[CH2]OP(OC)OCCC + [H]	410
2-oxopropyl	COP(OC)OCCC(C)=O	[CH2]OP(OC)OCCC(C)=O + [H]	410
cyclopropyl	COP(OC)OCC1CC1	[CH2]OP(OC)OCC1CC1 + [H]	410
hydroxy	COP(OC)OCO	[CH2]OP(OC)OCO + [H]	410
dimethylamino	COP(OC)OCN(C)C	[CH2]OP(OC)OCN(C)C + [H]	410
4-aminophenyl	COP(OC)OCc1ccc(N)cc1	[CH2]OP(OC)OCc1ccc(N)cc1 + [H]	410
acetoxy	COP(OC)OCOC(C)=O	[CH2]OP(OC)OCOC(C)=O + [H]	410
hydroxymethyl	COP(OC)OCCO	[CH2]OP(OC)OCCO + [H]	410
2-thienyl	COP(OC)OCc1cccs1	[CH2]OP(OC)OCc1cccs1 + [H]	411
2-hydroxyethyl	COP(OC)OCCCO	[CH2]OP(OC)OCCCO + [H]	411
4-(trifluoromethyl)phenyl	COP(OC)OCc1ccc(C(F)(F)F)cc1	[CH2]OP(OC)OCc1ccc(C(F)(F)F)cc1 + [H]	411
dimethylphosphino	COP(OC)OCP(C)C	[CH2]OP(OC)OCP(C)C + [H]	411
methylthio	COP(OC)OCSC	[CH2]OP(OC)OCSC + [H]	411
4-methylphenyl	COP(OC)OCc1ccc(C)cc1	[CH2]OP(OC)OCc1ccc(C)cc1 + [H]	411
ethynyl	C#CCOP(OC)OC	C#CCOP(O[CH2])OC + [H]	411
benzyl	COP(OC)OCCc1ccccc1	[CH2]OP(OC)OCCc1ccccc1 + [H]	411
4-methoxyphenyl	COc1ccc(COP(OC)OC)cc1	[CH2]OP(OC)OCc1ccc(OC)cc1 + [H]	411
mercapto	COP(OC)OCS	[CH2]OP(OC)OCS + [H]	412
4-chlorophenyl	COP(OC)OCc1ccc(Cl)cc1	[CH2]OP(OC)OCc1ccc(Cl)cc1 + [H]	412
fluoromethyl	COP(OC)OCCF	[CH2]OP(OC)OCCF + [H]	412
formyl	COP(OC)OCC=O	[CH2]OP(OC)OCC=O + [H]	412
chloromethyl	COP(OC)OCCCl	[CH2]OP(OC)OCCCl + [H]	412
methoxy	COCOP(OC)OC	[CH2]OP(OC)OCOC + [H]	412
carbamoyl	COP(OC)OCC(N)=O	[CH2]OP(OC)OCC(N)=O + [H]	412
4-cyanophenyl	COP(OC)OCc1ccc(C#N)cc1	[CH2]OP(OC)OCc1ccc(C#N)cc1 + [H]	412
2-furyl	COP(OC)OCc1ccco1	[CH2]OP(OC)OCc1ccco1 + [H]	412
chloro	COP(OC)OCCl	[CH2]OP(OC)OCCl + [H]	413
trifluoromethyl	COP(OC)OCC(F)(F)F	[CH2]OP(OC)OCC(F)(F)F + [H]	413
difluoromethyl	COP(OC)OCC(F)F	[CH2]OP(OC)OCC(F)F + [H]	413
carboxymethyl	COP(OC)OCCC(=O)O	[CH2]OP(OC)OCCC(=O)O + [H]	413
oxiranyl	COP(OC)OCC1CO1	[CH2]OP(OC)OCC1CO1 + [H]	413
dihydroxyboryl	COP(OC)OCB(O)O	[CH2]OP(OC)OCB(O)O + [H]	413
nitro	COP(OC)OC[N+](=O)[O-]	[CH2]OP(OC)OC[N+](=O)[O-] + [H]	414
methylsulfinyl	COP(OC)OCS(C)=O	[CH2]OP(OC)OCS(C)=O + [H]	417

Proton affinity

substituent,molecule,product,proton affinity (kJ/mol)
nitro,O=[N+]([O-])C1CCN1,O=[N+]([O-])C1CC[NH2+]1,865
cyano,N#CC1CCN1,N#CC1CC[NH2+]1,874
trifluoromethyl,FC(F)(F)C1CCN1,FC(F)(F)C1CC[NH2+]1,892
fluoro,FC1CCN1,FC1CC[NH2+]1,892
bromo,BrC1CCN1,BrC1CC[NH2+]1,893
chloro,ClC1CCN1,ClC1CC[NH2+]1,895
methylsulfonyl,CS(=O)(=O)C1CCN1,CS(=O)(=O)C1CC[NH2+]1,905
cyanomethyl,N#CCC1CCN1,N#CCC1CC[NH2+]1,918
4-cyanophenyl,N#Cc1ccc(C2CCN2)cc1,N#Cc1ccc(C2CC[NH2+]2)cc1,922
mercapto,SC1CCN1,SC1CC[NH2+]1,927
carboxy,O=C(O)C1CCN1,O=C(O)C1CC[NH2+]1,928
acetoxy,CC(=O)OC1CCN1,CC(=O)OC1CC[NH2+]1,929
4-pyridyl,c1cc(C2CCN2)ccn1,c1cc(C2CC[NH2+]2)ccn1,930
ethynyl,C#CC1CCN1,C#CC1CC[NH2+]1,932
4-(trifluoromethyl)phenyl,FC(F)(F)c1ccc(C2CCN2)cc1,FC(F)(F)c1ccc(C2CC[NH2+]2)cc1,932
fluoromethyl,FCC1CCN1,FCC1CC[NH2+]1,939
chloromethyl,ClCC1CCN1,ClCC1CC[NH2+]1,939
H,C1CNC1,C1C[NH2+]C1,940
methylthio,CSC1CCN1,CSC1CC[NH2+]1,940
methoxy,COC1CCN1,COC1CC[NH2+]1,944
methoxycarbonyl,COC(=O)C1CCN1,COC(=O)C1CC[NH2+]1,945
carbamoyl,NC(=O)C1CCN1,NC(=O)C1CC[NH2+]1,946
4-fluorophenyl,Fc1ccc(C2CCN2)cc1,Fc1ccc(C2CC[NH2+]2)cc1,946
acetyl,CC(=O)C1CCN1,CC(=O)C1CC[NH2+]1,948
vinyl,C=CC1CCN1,C=CC1CC[NH2+]1,949
propynyl,CC#CC1CCN1,CC#CC1CC[NH2+]1,952
2-thienyl,c1csc(C2CCN2)c1,c1csc(C2CC[NH2+]2)c1,953
ethyl,CCC1CCN1,CCC1CC[NH2+]1,956
propargyl,C#CCC1CCN1,C#CCC1CC[NH2+]1,957
hydroxymethyl,OCC1CCN1,OCC1CC[NH2+]1,958
2-furyl,c1coc(C2CCN2)c1,c1coc(C2CC[NH2+]2)c1,958
amino,NC1CCN1,NC1CC[NH2+]1,959
isopropyl,CC(C)C1CCN1,CC(C)C1CC[NH2+]1,959
acetamido,CC(=O)NC1CCN1,CC(=O)NC1CC[NH2+]1,963
allyl,C=CCC1CCN1,C=CCC1CC[NH2+]1,964
trimethylsilyl,C[Si](C)(C)C1CCN1,C[Si](C)(C)C1CC[NH2+]1,972
2-oxopropyl,CC(=O)CC1CCN1,CC(=O)CC1CC[NH2+]1,977
4-aminophenyl,Nc1ccc(C2CCN2)cc1,Nc1ccc(C2CC[NH2+]2)cc1,978
2-hydroxyethyl,OCCC1CCN1,OCCC1CC[NH2+]1,980
aminomethyl,NCC1CCN1,NCC1CC[NH2+]1,982